Proton affinities of CN(C)CC=Cc1cccc(C(N)=O)c1 (computed, gas phase, 298.15 K, from a machine-learned potential, ±0.6 kcal/mol)

ion formed: atom, proton affinity (kcal/mol)
- C[NH+](C)CC=Cc1cccc(C(N)=O)c1: N, 237.6
- CN(C)CC=Cc1cccc(C(N)=[OH+])c1: O, 216.0